## Isomers (computed, isolated molecules, 298.15 K)

### C7H7NO3 (±0.02 eV)

isomer: ΔH relative to the lowest isomer listed (eV)
COc1cccc(C(=O)O)n1: 0.030
O=C(O)c1cccc(CO)n1: 0.000

### C7H10O3S (±0.009 eV)

C=C/C=C\[C@@H](C=O)S(C)(=O)=O: 0.035
C=C/C=C/[C@@H](C=O)S(C)(=O)=O: 0.000

### C19H22N2O (±0.014 eV)

C[C@@H]1C[C@H](C)[C@@H]2CC[C@@]12NC(=O)c1nccc2ccccc12: 1.116
C[C@@H]1C[C@@H](C)[C@]2(NC(=O)c3nccc4ccccc34)CC[C@H]12: 0.059
C[C@@H]1C[C@@H](C)[C@@]2(NC(=O)c3nccc4ccccc34)CC[C@@H]12: 0.011
C[C@@H]1C[C@H](C)[C@@H]2CC[C@]12NC(=O)c1nccc2ccccc12: 0.000

### C4H8FOP (±0.007 eV)

CP(C)[C@@H]1O[C@@H]1F: 0.034
CP(C)[C@@H]1O[C@H]1F: 0.000

### C5H7BrN2O (±0.008 eV)

CC(=O)N/C=C\C=N/Br: 0.251
CC(=O)N/C=C/C=N\Br: 0.154
CC(=O)N/C=C/C=N/Br: 0.149
CC(=O)N/C=C\C=N\Br: 0.000

### C12H13NO (±0.03 eV)

COC/C=C/c1cccc(CC#N)c1: 1.271
CCc1ccc2ccc(OC)cc2n1: 0.019
CC(C)c1nc(-c2ccccc2)co1: 0.000

### C13H16O2 (±0.011 eV)

C=C[C@@H](OC/C=C\C(=C)C)c1ccco1: 0.136
C=C[C@@H](OC/C=C/C(=C)C)c1ccco1: 0.000

### C12H16N2O3 (±0.012 eV)

Cc1cccc(NC(=O)N[C@@H]2COC[C@@H]2O)c1: 0.017
Cc1cccc(NC(=O)N[C@@H]2COC[C@H]2O)c1: 0.000